Calculated positions (Å) and forces (meV/Å, ±9), distorted molecules. Atoms in the order of the SMILES, hydrogens last

CS(=O)(=O)C[C@H](N)O:

Energy above the relaxed shape: 985 meV

atom  x (Å)   y (Å)   z (Å)   Fx (meV/Å)  Fy (meV/Å)  Fz (meV/Å)
C1    -1.715  0.583   1.392   3919        858         -274
S2    -0.873  -0.919  0.857   -4511       2876        -995
O3    -1.978  -1.807  0.705   258         -1199       -465
O4    0.139   -1.154  1.786   2721        -998        1482
C5    -0.242  -0.464  -0.761  4530        -4708       2850
C6    1.077   0.318   -0.598  210         1511        -49
N7    1.466   0.796   -1.901  -3106       -3158       -392
O8    2.143   -0.417  -0.031  -826        -831        1143
H9    -2.164  0.431   2.325   -291        -376        1400
H10   -0.945  1.417   1.397   -909        -905        409
H11   -2.426  0.852   0.709   -1880       396         -1887
H12   -0.933  0.013   -1.305  -2614       1488        -2033
H13   0.046   -1.573  -1.098  -724        2366        -37
H14   0.890   1.234   0.017   22          -640        -249
H15   1.674   -0.047  -2.451  59          714         54
H16   2.223   1.365   -1.900  2742        1918        303
H17   1.832   -0.825  0.827   399         687         -1261

Bond to hydrogen, length, relaxed length, force on H away from its neighbour:
C1–H9 1.047 1.087 1428
C1–H10 1.135 1.086 -1280
C1–H11 1.022 1.086 2673
C5–H12 1.000 1.088 3620
C5–H13 1.194 1.091 -2361
C6–H14 1.119 1.095 -664
N7–H15 1.028 1.013 -603
N7–H16 0.947 1.012 3345
O8–H17 1.000 0.966 -1487

FC(F)(F)c1ccc([C@H]2CC[C@@H]2S)cc1:

Energy above the relaxed shape: 433 meV

atom  x (Å)   y (Å)   z (Å)   Fx (meV/Å)  Fy (meV/Å)  Fz (meV/Å)
F1    0.036   3.653   3.367   -1288       -275        -419
C2    -1.074  3.062   2.767   2635        -869        -452
F3    -1.715  3.989   2.104   -452        818         -131
F4    -1.835  2.596   3.726   -485        -6          610
C5    -0.573  1.957   1.837   -1128       202         1292
C6    -0.134  2.274   0.583   719         1476        -673
C7    0.335   1.281   -0.257  -44         1438        -1252
C8    0.262   -0.022  0.096   163         -2192       829
C9    0.725   -1.108  -0.833  1332        -381        203
C10   0.246   -2.596  -0.667  865         1052        -187
C11   0.248   -2.672  -2.181  860         -2573       -1558
C12   0.177   -1.203  -2.270  -1385       2471        220
S13   0.946   -0.270  -3.586  -403        288         -372
C14   -0.210  -0.357  1.378   -229        -45         146
C15   -0.644  0.628   2.259   445         131         -819
H16   -0.068  3.331   0.254   -183        -837        317
H17   0.700   1.544   -1.250  -33         -15         246
H18   1.860   -1.109  -0.931  -1202       37          304
H19   0.856   -3.269  -0.107  520         -388        276
H20   -0.736  -2.635  -0.289  -1249       43          460
H21   -0.547  -3.242  -2.669  77          60          92
H22   1.228   -3.072  -2.606  -1088       581         647
H23   -0.883  -0.787  -2.257  1066        -743        -79
H24   2.154   -0.783  -3.465  519         -250        93
H25   -0.270  -1.396  1.690   58          124         -141
H26   -1.031  0.389   3.225   -93         -149        350

Bond to hydrogen, length, relaxed length, force on H away from its neighbour:
C6–H16 1.109 1.082 -903
C7–H17 1.090 1.082 -239
C9–H18 1.139 1.094 -1224
C10–H19 1.067 1.087 687
C10–H20 1.053 1.089 1328
C11–H21 1.093 1.086 -128
C11–H22 1.141 1.089 -1380
C12–H23 1.139 1.091 -1265
S13–H24 1.318 1.338 582
C14–H25 1.086 1.082 -162
C15–H26 1.068 1.080 384

COC[SiH2]S(C)(=O)=O:

Energy above the relaxed shape: 446 meV

atom  x (Å)   y (Å)   z (Å)   Fx (meV/Å)  Fy (meV/Å)  Fz (meV/Å)
C1    0.695   -0.841  -2.409  -2606       -626        -1217
O2    0.690   -0.467  -1.061  505         393         -32
C3    0.698   0.944   -0.944  93          885         451
Si4   0.720   1.313   0.931   -702        -1220       -1715
S5    -1.188  0.483   1.684   269         -575        -1100
C6    -1.038  -1.312  1.616   -1485       962         -820
O7    -1.235  0.926   3.051   -430        -76         508
O8    -2.227  0.827   0.728   267         26          563
H9    1.503   -0.418  -3.006  350         -110        313
H10   0.668   -1.972  -2.453  147         1419        -66
H11   -0.290  -0.412  -2.889  1607        -968        619
H12   1.599   1.405   -1.439  -693        -437        267
H13   -0.221  1.417   -1.387  649         -482        188
H14   1.833   0.656   1.541   611         -336        550
H15   0.609   2.693   1.160   -77         1382        406
H16   -0.806  -1.615  0.615   83          108         -571
H17   -0.313  -1.637  2.263   1960        -544        1613
H18   -1.964  -1.767  1.929   -548        196         41

Bond to hydrogen, length, relaxed length, force on H away from its neighbour:
C1–H9 1.090 1.094 45
C1–H10 1.132 1.086 -1418
C1–H11 1.177 1.092 -1951
C3–H12 1.127 1.098 -850
C3–H13 1.125 1.097 -807
Si4–H14 1.429 1.471 865
Si4–H15 1.403 1.470 1431
C6–H16 1.071 1.087 521
C6–H17 1.025 1.087 2578
C6–H18 1.078 1.089 400